**Computed conformers of CO[C@H](Cc1nnsn1)C(N)=O (isolated molecules, atoms numbered as in the SMILES, hydrogens last, ±0.004 eV)**

conformer: shape, energy above the lowest (eV)
1: C1-O2-C3-C4 -69°; O2-C3-C4-C5 -47°; C3-C4-C5-N6 101°; O2-C3-C10-N11 -3°; C3-C10-N11-H19 4°, 0.000
2: C1-O2-C3-C4 -100°; O2-C3-C4-C5 66°; C3-C4-C5-N6 62°; O2-C3-C10-N11 -7°; C3-C10-N11-H19 6°, 0.027
3: C1-O2-C3-C4 -160°; O2-C3-C4-C5 179°; C3-C4-C5-N6 -70°; O2-C3-C10-N11 22°; C3-C10-N11-H19 174°, 0.030
4: C1-O2-C3-C4 -151°; O2-C3-C4-C5 -47°; C3-C4-C5-N6 -53°; O2-C3-C10-N11 4°; C3-C10-N11-H19 168°, 0.047
5: C1-O2-C3-C4 -161°; O2-C3-C4-C5 -73°; C3-C4-C5-N6 60°; O2-C3-C10-N11 24°; C3-C10-N11-H19 4°, 0.089